Tautomers (calculated, isolated molecules, 298.15 K, machine-learned potential, ±0.02 eV):

tautomer A: tautomer B | ΔH (A to B) (eV) | ΔG (A to B) (eV)
O=C(NCO)OCS: OCN=C(O)OCS | 0.930 | 0.935
O=C(NCO)OC[N+](=O)[O-]: [O-][N+](O)=COC(O)=NCO | 1.590 | 1.591
O=C(NCO)OC[N+](=O)[O-]: O=C(NCO)OC=[N+]([O-])O | 0.741 | 0.758
O=C(NCO)OC[N+](=O)[O-]: O=[N+]([O-])COC(O)=NCO | 0.815 | 0.841
O=C(NCO)OCc1ccccc1: OCN=C(O)OCc1ccccc1 | 0.854 | 0.874
O=C(NCS)OCBr: OC(=NCS)OCBr | 0.832 | 0.852
O=C(NCS)OCC(F)(F)F: OC(=NCS)OCC(F)(F)F | 0.834 | 0.850
O=C(NCS)OCC1CC1: OC(=NCS)OCC1CC1 | 0.854 | 0.861